**Geometry, calculated (gas phase, Å, at the energy minimum)**

19
C6H9ClN2O
C 0.460 -0.070 -2.233
H -0.588 0.134 -2.039
C 1.362 0.737 -1.313
C -0.778 0.666 1.650
N -3.023 -1.030 -0.355
C 1.017 0.503 0.128
H -1.581 1.381 1.802
Cl 0.699 -1.821 -1.976
C -2.277 -0.928 0.522
C -1.316 -0.759 1.612
H -1.804 -0.994 2.557
H -0.034 0.755 2.438
H 0.690 0.129 -3.274
H 1.219 1.795 -1.542
H 2.564 -0.428 0.632
O -0.206 1.013 0.392
H -0.493 -1.456 1.470
H 2.405 0.478 -1.487
N 1.684 -0.105 1.017

Structure: N#CCCOC(=N)CCCl

18
C6H9NOS
C 0.582 1.742 -2.244
C -1.761 -0.775 2.979
N 1.249 -1.097 -0.887
H 1.266 -0.988 1.154
S -0.580 1.567 -0.876
H 1.490 1.253 0.278
H 0.039 2.243 -3.042
C -1.333 -1.064 1.890
H 1.425 2.361 -1.946
C -0.782 -1.384 0.577
H -1.473 -1.069 -0.205
H 0.937 0.781 -2.604
H -0.658 -2.462 0.478
H -2.157 -0.533 3.934
C 0.490 0.833 0.381
O 0.620 -1.858 -1.581
H 0.089 1.144 1.344
C 0.558 -0.696 0.371

Structure: C#CC[C@H](CSC)N=O

17
C5H9NO2
C -0.035 -0.623 0.799
H 1.556 -0.040 -0.535
H -0.205 -1.119 -1.902
H -1.348 -2.249 -1.166
H -2.169 -0.477 0.352
C 0.138 1.499 -0.241
H 0.306 -1.654 0.771
H 2.577 1.478 0.942
H -0.313 -0.378 1.825
C 1.007 0.372 0.315
C -1.208 -0.368 -0.147
O -1.105 1.036 -0.495
O 0.463 2.635 -0.430
C -1.173 -1.201 -1.408
H 1.484 1.195 2.101
H -1.942 -0.870 -2.102
N 1.967 0.764 1.322

Structure: C[C@H]1C[C@H](N)C(=O)O1

18
C8H4N4O2
N -1.226 -1.247 1.046
O 1.554 1.389 -3.534
C 0.573 0.483 -1.655
C -0.457 -0.477 0.208
N -0.065 0.144 2.378
C 1.155 1.319 0.528
N -2.113 -1.951 4.329
H 1.706 1.981 1.178
O 0.126 -0.217 -3.806
C -1.576 -1.429 3.446
H -1.869 -1.977 0.797
C 1.306 1.361 -0.843
N 0.766 0.558 -3.110
H 1.981 2.056 -1.314
H -0.856 -1.103 -1.850
C 0.260 0.385 1.059
C -0.322 -0.454 -1.176
C -0.942 -0.825 2.318

Structure: N#Cc1nc2ccc([N+](=O)[O-])cc2[nH]1